Computed conformers of CC(C)c1ccc([Si](C)(C)C)[nH]1 (gas phase, atoms numbered as in the SMILES, hydrogens last, ±0.4 kJ/mol)

conformer: shape, energy above the lowest (kJ/mol)
- 1: C1-C2-C4-C5 118°; C6-C7-Si8-C9 8°, 0.00
- 2: C1-C2-C4-C5 62°; C6-C7-Si8-C9 0°, 1.69